Calculated conformers (gas phase, atoms numbered as in the SMILES, hydrogens last, from a machine-learned potential, ±0.1 kcal/mol):

**COc1ccc(C(=O)OC(OC)(OC)S(=O)(=O)N/C=N/O)nn1**

conformer: shape | ΔE (kcal/mol)
1: C1-O2-C3-C4 179°; C5-C6-C7-O8 -4°; C6-C7-O9-C10 179°; C7-O9-C10-O11 62°; O9-C10-O11-C12 155°; hydrogen bond N18-H···O8 2.02 Å | 0.00
2: C1-O2-C3-C4 -179°; C5-C6-C7-O8 12°; C6-C7-O9-C10 -132°; C7-O9-C10-O11 -42°; O9-C10-O11-C12 178°; hydrogen bond N18-H···N22 1.99 Å | 0.00
3: C1-O2-C3-C4 180°; C5-C6-C7-O8 -19°; C6-C7-O9-C10 174°; C7-O9-C10-O11 177°; O9-C10-O11-C12 168°; hydrogen bond N18-H···O8 2.05 Å | 1.42
4: C1-O2-C3-C4 -180°; C5-C6-C7-O8 176°; C6-C7-O9-C10 175°; C7-O9-C10-O11 180°; O9-C10-O11-C12 -60°; hydrogen bond N18-H···O8 1.99 Å | 2.37
5: C1-O2-C3-C4 179°; C5-C6-C7-O8 -15°; C6-C7-O9-C10 177°; C7-O9-C10-O11 -156°; O9-C10-O11-C12 -32° | 3.03

**COc1ccc(C(=O)OC(OC)(OC)S(=O)(=O)N/C=N\O)nn1**

1: C1-O2-C3-C4 179°; C5-C6-C7-O8 -1°; C6-C7-O9-C10 179°; C7-O9-C10-O11 62°; O9-C10-O11-C12 156°; hydrogen bond N18-H···O8 2.04 Å | 0.00
2: C1-O2-C3-C4 -179°; C5-C6-C7-O8 -17°; C6-C7-O9-C10 175°; C7-O9-C10-O11 176°; O9-C10-O11-C12 168°; hydrogen bond N18-H···O8 2.06 Å | 1.28
3: C1-O2-C3-C4 179°; C5-C6-C7-O8 5°; C6-C7-O9-C10 144°; C7-O9-C10-O11 42°; O9-C10-O11-C12 64° | 2.53
4: C1-O2-C3-C4 180°; C5-C6-C7-O8 -172°; C6-C7-O9-C10 -172°; C7-O9-C10-O11 -32°; O9-C10-O11-C12 -62° | 4.40
5: C1-O2-C3-C4 179°; C5-C6-C7-O8 -155°; C6-C7-O9-C10 -166°; C7-O9-C10-O11 158°; O9-C10-O11-C12 68° | 8.56

**FC(F)(F)Oc1nccc(-c2ccncc2)n1**

1: F1-C2-O5-C6 179°; C2-O5-C6-N7 -179°; C9-C10-C11-C12 160° | 0.00
2: F1-C2-O5-C6 -180°; C2-O5-C6-N7 -1°; C9-C10-C11-C12 160° | 0.24

**COC(=O)c1ccc2nc(C(=O)O)[nH]c2c1**

1: C1-O2-C3-O4 0°; O2-C3-C5-C6 0°; N9-C10-C11-O12 -180°; C10-C11-O13-H22 0°; hydrogen bond O13-H···N9 2.15 Å | 0.00
2: C1-O2-C3-O4 0°; O2-C3-C5-C6 -180°; N9-C10-C11-O12 -180°; C10-C11-O13-H22 0°; hydrogen bond O13-H···N9 2.15 Å | 0.10

**C#CC=C=C[C@@H]1CO1**

conformer: shape; ΔE (kcal/mol)
1: C4-C5-C6-C7 -153°; 0.00
2: C4-C5-C6-C7 -152°; 0.15
3: C4-C5-C6-C7 -26°; 1.45

**C=CN(c1ncns1)[C@@H](C#N)c1nnc(C(=C)Br)[nH]1**

conformer: shape | ΔE (kcal/mol)
1: C1-C2-N3-C4 -154°; C2-N3-C4-N5 168°; C2-N3-C9-C10 134°; N3-C9-C12-N13 108°; N14-C15-C16-C17 2°; hydrogen bond N19-H···N5 2.17 Å | 0.00
2: C1-C2-N3-C4 -23°; C2-N3-C4-N5 173°; C2-N3-C9-C10 124°; N3-C9-C12-N13 111°; N14-C15-C16-C17 5°; hydrogen bond N19-H···N5 2.11 Å | 1.60
3: C1-C2-N3-C4 26°; C2-N3-C4-N5 174°; C2-N3-C9-C10 124°; N3-C9-C12-N13 106°; N14-C15-C16-C17 4°; hydrogen bond N19-H···N5 2.16 Å | 1.97